# Acidities (computed, gas phase, 298.15 K, machine-learned potential, ±0.6 kcal/mol)

## COC(=O)CN(C)C(=O)CN(C)C

{"ion_formed": "COC(=O)[CH-]N(C)C(=O)CN(C)C", "atom": "C", "deprotonation_enthalpy_kcal_per_mol": 358.5}
{"ion_formed": "COC(=O)CN(C)C(=O)[CH-]N(C)C", "atom": "C", "deprotonation_enthalpy_kcal_per_mol": 372.0}

## CS(=O)(=O)COC(=O)C(O)C=O

{"ion_formed": "CS(=O)(=O)COC(=O)[C-](O)C=O", "atom": "C", "deprotonation_enthalpy_kcal_per_mol": 326.4}
{"ion_formed": "CS(=O)(=O)COC(=O)C([O-])C=O", "atom": "O", "deprotonation_enthalpy_kcal_per_mol": 346.3}
{"ion_formed": "[CH2-]S(=O)(=O)COC(=O)C(O)C=O", "atom": "C", "deprotonation_enthalpy_kcal_per_mol": 351.5}
{"ion_formed": "CS(=O)(=O)[CH-]OC(=O)C(O)C=O", "atom": "C", "deprotonation_enthalpy_kcal_per_mol": 354.4}

## CC(=O)N1CCC(C(C)C)CC1=O

{"ion_formed": "CC(=O)N1CCC(C(C)C)[CH-]C1=O", "atom": "C", "deprotonation_enthalpy_kcal_per_mol": 357.6}
{"ion_formed": "[CH2-]C(=O)N1CCC(C(C)C)CC1=O", "atom": "C", "deprotonation_enthalpy_kcal_per_mol": 367.6}

## O=[N+]([O-])CCCCCC1CC1

{"ion_formed": "O=[N+]([O-])[CH-]CCCCC1CC1", "atom": "C", "deprotonation_enthalpy_kcal_per_mol": 351.8}

## CCC(Br)C(N)=O

{"ion_formed": "CCC(Br)C([NH-])=O", "atom": "N", "deprotonation_enthalpy_kcal_per_mol": 353.7}
{"ion_formed": "CC[C-](Br)C(N)=O", "atom": "C", "deprotonation_enthalpy_kcal_per_mol": 364.9}

## CSC1CC(C(C)(C)C)CCC1=O

{"ion_formed": "CS[C-]1CC(C(C)(C)C)CCC1=O", "atom": "C", "deprotonation_enthalpy_kcal_per_mol": 356.9}
{"ion_formed": "CSC1CC(C(C)(C)C)C[CH-]C1=O", "atom": "C", "deprotonation_enthalpy_kcal_per_mol": 363.1}

## CC(=O)Nc1cccc(S(=O)(=O)NCC=O)c1

{"ion_formed": "CC(=O)Nc1cccc(S(=O)(=O)N[CH-]C=O)c1", "atom": "C", "deprotonation_enthalpy_kcal_per_mol": 331.7}
{"ion_formed": "CC(=O)Nc1cccc(S(=O)(=O)[N-]CC=O)c1", "atom": "N", "deprotonation_enthalpy_kcal_per_mol": 333.7}
{"ion_formed": "CC(=O)[N-]c1cccc(S(=O)(=O)NCC=O)c1", "atom": "N", "deprotonation_enthalpy_kcal_per_mol": 336.4}
{"ion_formed": "[CH2-]C(=O)Nc1cccc(S(=O)(=O)NCC=O)c1", "atom": "C", "deprotonation_enthalpy_kcal_per_mol": 354.7}

## COC(=O)OCCC(=O)O

{"ion_formed": "COC(=O)OCCC(=O)[O-]", "atom": "O", "deprotonation_enthalpy_kcal_per_mol": 339.5}
{"ion_formed": "COC(=O)OC[CH-]C(=O)O", "atom": "C", "deprotonation_enthalpy_kcal_per_mol": 355.8}